## Tautomers (computed, gas phase, 298.15 K, ±0.6 kcal/mol)

tautomer A: tautomer B; ΔH (A to B) (kcal/mol); ΔG (A to B) (kcal/mol)
C=C(O)NCC#CBr: CC(=O)NCC#CBr; -24.1; -25.5
CC(O)=NCC#CBr: CC(=O)NCC#CBr; -12.9; -14.1
COC(O)=C1CC(C=O)CO1: COC(=O)C1CC(C=O)CO1; -25.8; -24.9
COC(O)=C1CC(=CO)CO1: COC(=O)C1CC(C=O)CO1; -34.9; -33.9
COC(=O)C1CC(=CO)CO1: COC(=O)C1CC(C=O)CO1; -9.4; -9.3
CC(C)(C)CNC(O)C(=O)CC(=N)O: CC(C)(C)CNC(=O)C(O)CC(N)=O; -35.4; -34.4
CC(C)(C)CN=C(O)C(O)C=C(N)O: CC(C)(C)CNC(=O)C(O)CC(N)=O; -38.6; -38.3
CC(C)(C)CNC(O)C(=O)C=C(N)O: CC(C)(C)CNC(=O)C(O)CC(N)=O; -25.3; -24.9
CC(C)(C)CNC(O)=C(O)CC(N)=O: CC(C)(C)CNC(=O)C(O)CC(N)=O; -28.2; -27.4
C#CCOC(O)=Cc1ccc(N)cc1: C#CCOC(=O)Cc1ccc(N)cc1; -22.7; -23.0